**Bond dissociation enthalpy by substituent, calculated (gas phase, 298.15 K, ±0.4 kcal/mol)**

substituent: molecule, product, bond dissociation enthalpy (kcal/mol)
bromo: CCC(C)(C)Br, C[CH]C(C)(C)Br + [H], 95.9
mercapto: CCC(C)(C)S, C[CH]C(C)(C)S + [H], 97.3
chloro: CCC(C)(C)Cl, C[CH]C(C)(C)Cl + [H], 97.9
formyl: CCC(C)(C)C=O, C[CH]C(C)(C)C=O + [H], 97.9
methylthio: CCC(C)(C)SC, C[CH]C(C)(C)SC + [H], 98.0
hydroxymethyl: CCC(C)(C)CO, C[CH]C(C)(C)CO + [H], 98.2
acetoxy: CCC(C)(C)OC(C)=O, C[CH]C(C)(C)OC(C)=O + [H], 98.6
phenyl: CCC(C)(C)c1ccccc1, C[CH]C(C)(C)c1ccccc1 + [H], 98.7
H: CCC(C)C, C[CH]C(C)C + [H], 98.8
methyl: CCC(C)(C)C, C[CH]C(C)(C)C + [H], 99.1
acetamido: CCC(C)(C)NC(C)=O, C[CH]C(C)(C)NC(C)=O + [H], 99.2
nitro: CCC(C)(C)[N+](=O)[O-], C[CH]C(C)(C)[N+](=O)[O-] + [H], 99.8